## Bond dissociation enthalpies, computed (gas phase, 298.15 K, from a machine-learned potential, ±0.5 kcal/mol)

### O=C(O)CC(=O)C=CCc1ccccc1

bond: radicals formed; bond dissociation enthalpy (kcal/mol)
C-H: O=C(O)CC(=O)C=CCc1cc[c]cc1 + [H]; 113.1
C-H: O=C(O)CC(=O)C=CCc1c[c]ccc1 + [H]; 112.9
C-H: O=C(O)CC(=O)C=CCc1[c]cccc1 + [H]; 112.8
O-H: [O]C(=O)CC(=O)C=CCc1ccccc1 + [H]; 111.3
C-H: O=C(O)CC(=O)[C]=CCc1ccccc1 + [H]; 110.4
C-O: O=[C]CC(=O)C=CCc1ccccc1 + [OH]; 110.0
C-H: O=C(O)CC(=O)C=[C]Cc1ccccc1 + [H]; 107.8
C-C: O=[C]CC(=O)O + [CH]=CCc1ccccc1; 99.7
C-C: [CH]=CC(=O)CC(=O)O + [CH2]c1ccccc1; 91.2
C-H: O=C(O)[CH]C(=O)C=CCc1ccccc1 + [H]; 90.8
C-C: [CH2]C=CC(=O)CC(=O)O + [c]1ccccc1; 86.7
C-C: O=[C]O + [CH2]C(=O)C=CCc1ccccc1; 85.7
C-H: O=C(O)CC(=O)C=C[CH]c1ccccc1 + [H]; 79.4
C-C: [CH2]C(=O)O + O=[C]C=CCc1ccccc1; 78.6

### Nc1ncn(C=NO)n1

C-H: Nc1n[c]n(C=NO)n1 + [H]; 118.8
C-N: [NH2] + ON=Cn1cn[c]n1; 115.0
C-H: Nc1ncn([C]=NO)n1 + [H]; 110.6
N-H: [NH]c1ncn(C=NO)n1 + [H]; 96.4
C-N: NC1=N[N]C=N1 + [CH]=NO; 87.8
O-H: Nc1ncn(C=N[O])n1 + [H]; 87.0
N-O: [N]=Cn1cnc(N)n1 + [OH]; 65.0

### CS(=O)(=O)COC(=O)NCO

N-H: CS(=O)(=O)COC(=O)[N]CO + [H]; 108.7
O-H: CS(=O)(=O)COC(=O)NC[O] + [H]; 108.4
C-N: CS(=O)(=O)CO[C]=O + [NH]CO; 105.8
C-H: [CH2]S(=O)(=O)COC(=O)NCO + [H]; 104.6
C-O: CS(=O)(=O)C[O] + O=[C]NCO; 101.8
C-H: CS(=O)(=O)[CH]OC(=O)NCO + [H]; 100.7
C-N: CS(=O)(=O)COC([NH])=O + [CH2]O; 100.7
C-H: CS(=O)(=O)COC(=O)N[CH]O + [H]; 95.8
C-O: [CH2]NC(=O)OCS(C)(=O)=O + [OH]; 94.1
C-O: [CH2]S(C)(=O)=O + [O]C(=O)NCO; 90.2
C-S: [CH3] + O=C(NCO)OC[S](=O)=O; 73.1
C-S: C[S](=O)=O + [CH2]OC(=O)NCO; 68.3

### CSCOC(=O)c1cccc(N(C)C)c1

C-H: CSCOC(=O)c1[c]ccc(N(C)C)c1 + [H]; 114.6
C-H: CSCOC(=O)c1[c]c(N(C)C)ccc1 + [H]; 113.4
C-H: CSCOC(=O)c1c[c]cc(N(C)C)c1 + [H]; 112.4
C-H: CSCOC(=O)c1cc[c]c(N(C)C)c1 + [H]; 111.3
C-C: CSCO[C]=O + CN(C)c1c[c]ccc1; 107.9
C-O: CSC[O] + CN(C)c1cccc([C]=O)c1; 97.4
C-N: CSCOC(=O)c1c[c]ccc1 + C[N]C; 95.3
C-H: [CH2]SCOC(=O)c1cccc(N(C)C)c1 + [H]; 94.8
C-H: CS[CH]OC(=O)c1cccc(N(C)C)c1 + [H]; 94.2
C-H: [CH2]N(C)c1cccc(C(=O)OCSC)c1 + [H]; 90.1
C-O: [CH2]SC + CN(C)c1cccc(C([O])=O)c1; 80.6
C-S: [CH3] + CN(C)c1cccc(C(=O)OC[S])c1; 73.6
C-S: C[S] + [CH2]OC(=O)c1cccc(N(C)C)c1; 71.9
C-N: C[N]c1cccc(C(=O)OCSC)c1 + [CH3]; 70.8

### C=CCCC(C)C(=O)N=[N+]=[N-]

C-H: [CH]=CCCC(C)C(=O)N=[N+]=[N-] + [H]; 111.2
C-H: C=[C]CCC(C)C(=O)N=[N+]=[N-] + [H]; 107.7
C-H: [CH2]C(CCC=C)C(=O)N=[N+]=[N-] + [H]; 102.0
C-C: [CH]=C + [CH2]CC(C)C(=O)N=[N+]=[N-]; 100.8
C-H: C=CC[CH]C(C)C(=O)N=[N+]=[N-] + [H]; 99.8
C-C: C=CCC[CH]C + [N-]=[N+]=N[C]=O; 89.2
C-H: C=CCC[C](C)C(=O)N=[N+]=[N-] + [H]; 89.0
C-H: C=C[CH]CC(C)C(=O)N=[N+]=[N-] + [H]; 85.8
C-C: C=CCC[CH]C(=O)N=[N+]=[N-] + [CH3]; 82.3
C-C: [CH2]CC=C + C[CH]C(=O)N=[N+]=[N-]; 81.4
C-N: C=CCCC(C)[C]=O + [N]=[N+]=[N-]; 78.8
C-C: [CH2]C=C + [CH2]C(C)C(=O)N=[N+]=[N-]; 75.6

### CCCC(=O)OCS(C)(=O)=O

C-H: [CH2]S(=O)(=O)COC(=O)CCC + [H]; 104.3
C-H: [CH2]CCC(=O)OCS(C)(=O)=O + [H]; 101.6
C-O: CCC[C]=O + CS(=O)(=O)C[O]; 100.0
C-H: CCCC(=O)O[CH]S(C)(=O)=O + [H]; 99.7
C-H: C[CH]CC(=O)OCS(C)(=O)=O + [H]; 99.3
C-C: [CH2]CC + CS(=O)(=O)CO[C]=O; 95.7
C-H: CC[CH]C(=O)OCS(C)(=O)=O + [H]; 94.1
C-C: [CH3] + [CH2]CC(=O)OCS(C)(=O)=O; 90.1
C-O: CCCC([O])=O + [CH2]S(C)(=O)=O; 87.7
C-C: [CH2]C + [CH2]C(=O)OCS(C)(=O)=O; 85.9
C-S: CCCC(=O)OC[S](=O)=O + [CH3]; 71.6
C-S: [CH2]OC(=O)CCC + C[S](=O)=O; 67.2

### CSCC(=O)C=CCN(C)C

C-H: CSCC(=O)[C]=CCN(C)C + [H]; 109.2
C-H: CSCC(=O)C=[C]CN(C)C + [H]; 109.1
C-C: CSC[C]=O + [CH]=CCN(C)C; 97.6
C-H: [CH2]SCC(=O)C=CCN(C)C + [H]; 94.5
C-C: [CH]=CC(=O)CSC + [CH2]N(C)C; 93.6
C-H: [CH2]N(C)CC=CC(=O)CSC + [H]; 93.1
C-H: CS[CH]C(=O)C=CCN(C)C + [H]; 83.9
C-N: C[N]CC=CC(=O)CSC + [CH3]; 78.8
C-C: [CH2]SC + CN(C)CC=C[C]=O; 76.2
C-S: [CH3] + CN(C)CC=CC(=O)C[S]; 75.3
C-H: CSCC(=O)C=C[CH]N(C)C + [H]; 72.9
C-S: C[S] + [CH2]C(=O)C=CCN(C)C; 67.7
C-N: [CH2]C=CC(=O)CSC + C[N]C; 62.0